# Tautomeric equilibria (computed, isolated molecules, 298.15 K, ±0.5 kcal/mol)

{"tautomer_a": "OC(=Cc1ccccc1)NCS", "tautomer_b": "O=C(Cc1ccccc1)NCS", "delta_h_a_to_b_kcal_per_mol": -21.4, "delta_g_a_to_b_kcal_per_mol": -21.7}
{"tautomer_a": "OC(Cc1ccccc1)=NCS", "tautomer_b": "O=C(Cc1ccccc1)NCS", "delta_h_a_to_b_kcal_per_mol": -14.7, "delta_g_a_to_b_kcal_per_mol": -15.0}